## Computed conformers (gas phase, atoms numbered as in the SMILES, hydrogens last, from a machine-learned potential, ±0.004 eV)

### CC(=O)CCC#CCC(=O)O

| conformer | shape | ΔE (eV) |
| --- | --- | --- |
| 1 | C1-C2-C4-C5 -127°; C2-C4-C5-C6 66°; C7-C8-C9-O10 0°; C8-C9-O11-H21 180° | 0.000 |
| 2 | C1-C2-C4-C5 175°; C2-C4-C5-C6 63°; C7-C8-C9-O10 176°; C8-C9-O11-H21 1°; hydrogen bond O11-H···O3 2.16 Å | 0.007 |
| 3 | C1-C2-C4-C5 94°; C2-C4-C5-C6 61°; C7-C8-C9-O10 155°; C8-C9-O11-H21 3°; hydrogen bond O11-H···O3 1.95 Å | 0.035 |
| 4 | C1-C2-C4-C5 180°; C2-C4-C5-C6 180°; C7-C8-C9-O10 132°; C8-C9-O11-H21 -178° | 0.053 |

### CC(=O)CCC#CCF

| conformer | shape | ΔE (eV) |
| --- | --- | --- |
| 1 | C1-C2-C4-C5 -180°; C2-C4-C5-C6 -180° | 0.000 |
| 2 | C1-C2-C4-C5 163°; C2-C4-C5-C6 -70° | 0.018 |
| 3 | C1-C2-C4-C5 -163°; C2-C4-C5-C6 70° | 0.020 |
| 4 | C1-C2-C4-C5 -159°; C2-C4-C5-C6 71° | 0.021 |
| 5 | C1-C2-C4-C5 -115°; C2-C4-C5-C6 64° | 0.030 |